Computed conformers of CC(C)(c1nnno1)[C@H](COc1cccnc1)C(F)F (gas phase, atoms numbered as in the SMILES, hydrogens last, ±0.4 kJ/mol)

conformer,shape,energy above the lowest (kJ/mol)
1,C1-C2-C4-N5 105°; C1-C2-C9-C10 -42°; C2-C9-C10-O11 -62°; C9-C10-O11-C12 -178°; C10-O11-C12-C13 0°,0.00
2,C1-C2-C4-N5 -114°; C1-C2-C9-C10 -50°; C2-C9-C10-O11 85°; C9-C10-O11-C12 -176°; C10-O11-C12-C13 177°,2.03
3,C1-C2-C4-N5 12°; C1-C2-C9-C10 46°; C2-C9-C10-O11 57°; C9-C10-O11-C12 -171°; C10-O11-C12-C13 173°,2.98
4,C1-C2-C4-N5 -134°; C1-C2-C9-C10 -42°; C2-C9-C10-O11 83°; C9-C10-O11-C12 -178°; C10-O11-C12-C13 -180°,3.07
5,C1-C2-C4-N5 60°; C1-C2-C9-C10 -65°; C2-C9-C10-O11 161°; C9-C10-O11-C12 175°; C10-O11-C12-C13 -177°,3.36